# Computed isomers (isolated molecules, 298.15 K)

## C7H12N2OS (±0.2 kcal/mol)

isomer: relative enthalpy (kcal/mol)
CCO[C@@H]1CCN[C@@H](C#N)S1: 0.0
CCO[C@@H]1CCN[C@H](C#N)S1: 2.5

## C7H14O (±0.4 kcal/mol)

CC(C)CCCC=O: 0.0
C=CCC[C@@H](C)CO: 13.8

## C14H14N2 (±0.3 kcal/mol)

N#Cc1ccc([C@H]2CC[C@@H](C#N)CC2)cc1: 0.0
N#Cc1ccc([C@H]2CC[C@H](C#N)CC2)cc1: 0.6

## C4H8BrN (±0.16 kcal/mol)

C/C(Br)=C/CN: 0.0
C/C(Br)=C\CN: 1.3

## C6H8O2 (±0.4 kcal/mol)

O=C(O)CC1=CCC1: 0.0
O=CC/C=C/CC=O: 8.0
OCC1C=COC=C1: 11.9
OCC=C=C[C@@H]1CO1: 52.8
C#CCC1COOC1: 87.3

## C9H11N3 (±0.2 kcal/mol)

C=C[C@@H](CC#N)N/C=C\CC#N: 0.0
C=C[C@@H](CC#N)N/C=C/CC#N: 0.1

## C6H10BNO5 (±0.2 kcal/mol)

CC(=O)CCC(=O)O/N=C/B(O)O: 0.0
CC(=O)CCC(=O)O/N=C\B(O)O: 0.3

## C12H9F2N3 (±0.3 kcal/mol)

FC(F)c1cnnc(/N=C/c2ccccc2)c1: 0.0
FC(F)c1cnnc(/N=C\c2ccccc2)c1: 6.2